Computed bond lengths and angles of CN(C)c1ccc2nc(Cl)[nH]c2c1 (gas phase, atoms numbered as in the SMILES, hydrogens last)

bond     length (Å)
C1-N2    1.447
N2-C3    1.455
N2-C4    1.410
C4:C5    1.412
C5:C6    1.387
C6:C7    1.388
C7:N8    1.394
N8:C9    1.293
C9-Cl10  1.703
C9:N11   1.369
N11:C12  1.382
C12:C13  1.385
C13:C4   1.398
C12:C7   1.404
C1-H14   1.099
C1-H15   1.087
C1-H16   1.088
C3-H17   1.098
C3-H18   1.085
C3-H19   1.089
C5-H20   1.078
C6-H21   1.080
N11-H22  1.003
C13-H23  1.080

angle       value (degrees)
C1-N2-C3    111.1
C1-N2-C4    116.5
C3-N2-C4    115.5
N2-C4-C5    121.5
N2-C4-C13   118.9
C5-C4-C13   119.5
C4-C5-C6    122.3
C5-C6-C7    118.4
C6-C7-N8    130.1
C6-C7-C12   119.1
N8-C7-C12   110.8
C7-N8-C9    103.6
N8-C9-Cl10  125.5
N8-C9-N11   115.1